# Isomers of C7H11FO3, computed (isolated molecules, 298.15 K, machine-learned potential, ±0.009 eV)

| isomer | relative enthalpy (eV) |
| --- | --- |
| COC(=O)[C@H]1CCC[C@H](F)O1 | 0.000 |
| COC(=O)[C@H]1CCC[C@@H](F)O1 | 0.021 |